## Enthalpies of isomers of C10H11NO2, computed (isolated molecules, 298.15 K, from a machine-learned potential, ±0.2 kcal/mol)

isomer: enthalpy above the lowest of these (kcal/mol)
NC(=O)[C@H]1C[C@@H]1Oc1ccccc1: 0.0
NC(=O)[C@H]1C[C@H]1Oc1ccccc1: 2.3